# Calculated conformers of CN[C@H](C(N)=O)[P@@](C)c1cccc(P(C)C)c1 (gas phase, atoms numbered as in the SMILES, hydrogens last, ±0.004 eV)

conformer	shape	ΔE (eV)
1	C1-N2-C3-C4 -82°; N2-C3-C4-N5 -23°; C3-C4-N5-H23 -2°; N2-C3-P7-C8 -165°; C3-P7-C9-C10 126°	0.000
2	C1-N2-C3-C4 -73°; N2-C3-C4-N5 170°; C3-C4-N5-H23 170°; N2-C3-P7-C8 -52°; C3-P7-C9-C10 -100°	0.013
3	C1-N2-C3-C4 -80°; N2-C3-C4-N5 -24°; C3-C4-N5-H23 -2°; N2-C3-P7-C8 -166°; C3-P7-C9-C10 -61°	0.015
4	C1-N2-C3-C4 -82°; N2-C3-C4-N5 -24°; C3-C4-N5-H23 7°; N2-C3-P7-C8 117°; C3-P7-C9-C10 -46°	0.021
5	C1-N2-C3-C4 -73°; N2-C3-C4-N5 167°; C3-C4-N5-H23 170°; N2-C3-P7-C8 -53°; C3-P7-C9-C10 -95°	0.028